# Conformers, calculated (isolated molecules, atoms numbered as in the SMILES, hydrogens last, machine-learned potential, ±0.004 eV)

## CCC(=O)c1n[nH]nc1C/C=N/O[Si](C)(C)C

| conformer | shape | ΔE (eV) |
| --- | --- | --- |
| 1 | C1-C2-C3-O4 -2°; C2-C3-C5-N6 7°; N8-C9-C10-C11 -112°; C9-C10-C11-N12 8°; C11-N12-O13-Si14 174° | 0.000 |
| 2 | C1-C2-C3-O4 0°; C2-C3-C5-N6 -2°; N8-C9-C10-C11 -107°; C9-C10-C11-N12 118°; C11-N12-O13-Si14 180° | 0.030 |
| 3 | C1-C2-C3-O4 0°; C2-C3-C5-N6 2°; N8-C9-C10-C11 107°; C9-C10-C11-N12 -114°; C11-N12-O13-Si14 -177° | 0.030 |
| 4 | C1-C2-C3-O4 97°; C2-C3-C5-N6 -2°; N8-C9-C10-C11 101°; C9-C10-C11-N12 6°; C11-N12-O13-Si14 -166° | 0.055 |
| 5 | C1-C2-C3-O4 0°; C2-C3-C5-N6 -1°; N8-C9-C10-C11 -3°; C9-C10-C11-N12 124°; C11-N12-O13-Si14 180° | 0.061 |

## CCC(=O)c1n[nH]nc1C/C=N\O[Si](C)(C)C

| conformer | shape | ΔE (eV) |
| --- | --- | --- |
| 1 | C1-C2-C3-O4 3°; C2-C3-C5-N6 11°; N8-C9-C10-C11 -129°; C9-C10-C11-N12 59°; C11-N12-O13-Si14 -154° | 0.000 |
| 2 | C1-C2-C3-O4 -3°; C2-C3-C5-N6 6°; N8-C9-C10-C11 -124°; C9-C10-C11-N12 67°; C11-N12-O13-Si14 -169° | 0.010 |
| 3 | C1-C2-C3-O4 0°; C2-C3-C5-N6 3°; N8-C9-C10-C11 110°; C9-C10-C11-N12 -168°; C11-N12-O13-Si14 177° | 0.019 |
| 4 | C1-C2-C3-O4 -2°; C2-C3-C5-N6 -5°; N8-C9-C10-C11 -108°; C9-C10-C11-N12 140°; C11-N12-O13-Si14 -179° | 0.023 |
| 5 | C1-C2-C3-O4 102°; C2-C3-C5-N6 -13°; N8-C9-C10-C11 128°; C9-C10-C11-N12 -61°; C11-N12-O13-Si14 172° | 0.027 |